Bond lengths and angles, calculated (isolated molecules, atoms numbered as in the SMILES, hydrogens last):

C1CC[C@H]2CCO[C@@H]2CSC1

bond	length (Å)
C1-C2	1.525
C2-C3	1.526
C3-C4	1.527
C4-C5	1.543
C5-C6	1.521
C6-O7	1.417
O7-C8	1.426
C8-C9	1.516
C9-S10	1.806
S10-C11	1.814
C11-C1	1.534
C8-C4	1.547

angle	value (degrees)
C2-C1-C11	117.4
C1-C2-C3	117.0
C2-C3-C4	116.5
C3-C4-C5	112.1
C3-C4-C8	113.5
C5-C4-C8	103.3
C4-C5-C6	102.9
C5-C6-O7	104.2
C6-O7-C8	105.8
O7-C8-C9	106.7
O7-C8-C4	106.2
C9-C8-C4	115.7
C8-C9-S10	116.4
C9-S10-C11	102.0

CSCC(=O)NCC(C)=O

bond	length (Å)
C1-S2	1.804
S2-C3	1.801
C3-C4	1.520
C4=O5	1.219
C4-N6	1.358
N6-C7	1.433
C7-C8	1.524
C8-C9	1.503
C8=O10	1.209

angle	value (degrees)
C1-S2-C3	98.9
S2-C3-C4	116.0
C3-C4-O5	121.1
C3-C4-N6	116.0
O5-C4-N6	122.8
C4-N6-C7	118.6
N6-C7-C8	113.3
C7-C8-C9	115.5
C7-C8-O10	121.5
C9-C8-O10	123.0

CC(C)CN(C=O)Cc1ccc(Cl)cc1

bond	length (Å)
C1-C2	1.523
C2-C3	1.521
C2-C4	1.528
C4-N5	1.450
N5-C6	1.354
C6=O7	1.218
N5-C8	1.457
C8-C9	1.509
C9:C10	1.396
C10:C11	1.388
C11:C12	1.390
C12-Cl13	1.732
C12:C14	1.386
C14:C15	1.392
C15:C9	1.391

angle	value (degrees)
C1-C2-C3	111.2
C1-C2-C4	108.8
C3-C2-C4	111.4
C2-C4-N5	115.0
C4-N5-C6	121.3
C4-N5-C8	119.7
C6-N5-C8	119.0
N5-C6-O7	125.1
N5-C8-C9	114.1
C8-C9-C10	120.1
C8-C9-C15	120.9
C10-C9-C15	118.9
C9-C10-C11	120.6
C10-C11-C12	119.3